Calculated bond strengths of CC(=O)SCCl (isolated molecules, 298.15 K, from a machine-learned potential, ±1.8 kJ/mol)

bond	radicals formed	bond dissociation enthalpy (kJ/mol)
C-C	[CH3] + O=[C]SCCl	350.8
C-S	C[C]=O + [S]CCl	313.2
C-S	CC(=O)[S] + [CH2]Cl	305.6
C-Cl	[CH2]SC(C)=O + [Cl]	316.0
C-H	[CH2]C(=O)SCCl + [H]	406.9
C-H	CC(=O)S[CH]Cl + [H]	394.8